## Bonds broken and formed, calculated (isolated molecules, 298.15 K, bond dissociation enthalpies in kcal/mol, ±0.5 kcal/mol)

OCC=CC(F)(F)F + hydrogen peroxide, OO → OCC(O)=CC(F)(F)F + water, O
Broken: C-H in OCC=CC(F)(F)F 111.1, O-O in hydrogen peroxide, OO 50.1
Formed: C-O in OCC(O)=CC(F)(F)F 112.4, H-O in water, O 118.6
ΔH = 161.2 - 231.0 = -69.8 kcal/mol

OCC=C[SiH3] + methane, C → ethanol, CCO + C=C[SiH3]
Broken: C-C in OCC=C[SiH3] 95.1, C-H in methane, C 104.7
Formed: C-C in ethanol, CCO 87.0, C-H in C=C[SiH3] 107.7
ΔH = 199.8 - 194.7 = 5.1 kcal/mol

OCC=Cc1ccco1 + hydrogen chloride, Cl → OC(Cl)C=Cc1ccco1 + hydrogen, [H][H]
Broken: C-H in OCC=Cc1ccco1 74.9, Cl-H in hydrogen chloride, Cl 103.0
Formed: C-Cl in OC(Cl)C=Cc1ccco1 63.0, H-H in hydrogen, [H][H] 104.1
ΔH = 177.9 - 167.1 = 10.8 kcal/mol